Heats of reaction (calculated, isolated molecules, 298.15 K, machine-learned potential, ±3 kJ/mol):

reaction: type, ΔH (kJ/mol), Gibbs energy of reaction (kJ/mol)
O=C1OC([N+](=O)[O-])CC1C(F)(F)F + ClCl -> O=C1OC([N+](=O)[O-])CC1(Cl)C(F)(F)F + Cl: chlorination of a saturated carbon, -85.6, -81.6
O=C1OC([N+](=O)[O-])CC1C(F)(F)F + C -> CC1CC([N+](=O)[O-])OC1=O + FC(F)F: exchange of groups with methane, 10.7, 3.2
O=C1OC([N+](=O)[O-])CC1C(F)(F)F + ClCl -> O=C1OC(Cl)([N+](=O)[O-])CC1C(F)(F)F + Cl: chlorination of a saturated carbon, -98.0, -94.2
O=C1OC([N+](=O)[O-])CC1C(F)(F)F + 3 [H][H] -> NC1CC(C(F)(F)F)C(=O)O1 + 2 O: reduction of the nitro group with hydrogen, -473.5, -459.4
O=C1OC([N+](=O)[O-])CC1Cl + ClCl -> O=C1OC(Cl)([N+](=O)[O-])CC1Cl + Cl: chlorination of a saturated carbon, -98.8, -95.2
O=C1OC([N+](=O)[O-])CC1Cl + ClCl -> O=C1OC([N+](=O)[O-])CC1(Cl)Cl + Cl: chlorination of a saturated carbon, -93.3, -89.6
O=C1OC([N+](=O)[O-])CC1Cl -> O=C1C=CC([N+](=O)[O-])O1 + Cl: loss of hydrogen chloride, 41.7, -3.3
O=C1OC([N+](=O)[O-])CC1Cl + O -> O=C1OC([N+](=O)[O-])CC1O + Cl: exchange of chlorine for hydroxyl, 3.5, 5.6
O=C1OC([N+](=O)[O-])CC1Cl + 3 [H][H] -> NC1CC(Cl)C(=O)O1 + 2 O: reduction of the nitro group with hydrogen, -476.3, -461.5
O=C1OC([N+](=O)[O-])CC1O -> O=C1CC([N+](=O)[O-])OC1=O + [H][H]: loss of hydrogen from the alcohol, 102.9, 66.2
O=C1OC([N+](=O)[O-])CC1O + ClCl -> O=C1OC([N+](=O)[O-])C(Cl)C1O + Cl: chlorination of a saturated carbon, -92.1, -90.7
O=C1OC([N+](=O)[O-])CC1O -> O=C1C=CC([N+](=O)[O-])O1 + O: loss of water, 38.2, -8.9
O=C1OC([N+](=O)[O-])CC1O + 3 [H][H] -> NC1CC(O)C(=O)O1 + 2 O: reduction of the nitro group with hydrogen, -473.9, -458.9
O=C1OC([N+](=O)[O-])CC1O + ClCl -> O=C1OC([N+](=O)[O-])CC1(O)Cl + Cl: chlorination of a saturated carbon, -120.8, -116.5